Geometry and vibrations (calculated, isolated molecules, Å, at the energy minimum):

CC(=O)Nc1coc(OC(C)=O)n1, C7H8N2O4:

21
CC(=O)Nc1coc(OC(C)=O)n1 C7H8N2O4
C 0.6377 -3.0981 3.1882
C 0.4649 -2.6496 1.7610
O 0.3617 -3.4231 0.8288
N 0.4572 -1.2965 1.5703
C 0.3423 -0.7056 0.3229
C 0.1998 -1.2402 -0.9116
O 0.1377 -0.1740 -1.7922
C 0.2419 0.8975 -1.0108
O 0.2577 2.0963 -1.6256
C -0.9936 2.6377 -1.8848
C -0.8403 3.9576 -2.5635
O -2.0020 2.0787 -1.5848
N 0.3694 0.6796 0.2491
H 0.4063 -2.3155 3.9072
H -0.0043 -3.9564 3.3608
H 1.6701 -3.4133 3.3304
H 0.5316 -0.6682 2.3501
H 0.1350 -2.2297 -1.3108
H -0.3036 3.8205 -3.4998
H -0.2494 4.6212 -1.9365
H -1.8200 4.3812 -2.7484

Vibrational wavenumbers, cm⁻¹: 34, 37, 53, 60, 100, 105, 116, 152, 274, 288, 345, 375, 399, 479, 504, 566, 593, 620, 628, 663, 707, 740, 796, 820, 899, 968, 1001, 1015, 1037, 1054, 1060, 1072, 1122, 1217, 1231, 1252, 1335, 1395, 1409, 1413, 1479, 1480, 1486, 1497, 1556, 1647, 1668, 1757, 1858, 3059, 3070, 3137, 3146, 3162, 3190, 3351, 3656
Zero-point energy: 97.4 kcal/mol
Entropy at 298.15 K (vibrations below 60 cm^-1 counted as 60): 481.4 J/(mol K)
Rotational constants (GHz): 2.918, 0.339, 0.327

CC(=O)Nc1coc(S)n1, C5H6N2O2S:

16
CC(=O)Nc1coc(S)n1 C5H6N2O2S
C -1.6228 -1.6213 2.0606
C -0.9407 -0.4209 1.4586
O -0.9485 0.6768 1.9809
N -0.3140 -0.6400 0.2640
C 0.3512 0.3510 -0.4392
C 0.5464 1.6608 -0.1693
O 1.2871 2.1698 -1.2229
C 1.4762 1.1245 -2.0391
S 2.3909 1.4438 -3.4842
N 0.9512 0.0104 -1.6427
H -1.3798 -2.5497 1.5490
H -2.6988 -1.4646 2.0203
H -1.3341 -1.6953 3.1055
H -0.3119 -1.5536 -0.1526
H 0.2717 2.3253 0.6220
H 2.2759 0.1831 -3.9108

Vibrational wavenumbers, cm⁻¹: 28, 63, 102, 130, 201, 213, 238, 336, 364, 404, 479, 501, 605, 628, 653, 716, 737, 800, 914, 961, 995, 1010, 1044, 1060, 1103, 1204, 1247, 1307, 1338, 1409, 1480, 1497, 1531, 1583, 1666, 1756, 2729, 3060, 3142, 3154, 3348, 3656
Zero-point energy: 70.6 kcal/mol
Entropy at 298.15 K (vibrations below 60 cm^-1 counted as 60): 417.6 J/(mol K)
Rotational constants (GHz): 4.475, 0.515, 0.463

CC(=O)Nc1cocn1, C5H6N2O2:

15
CC(=O)Nc1cocn1 C5H6N2O2
C -1.9030 2.0339 0.0910
C -1.0669 0.8459 0.4887
O -1.2154 0.2571 1.5421
N -0.1266 0.4574 -0.4223
C 0.7203 -0.6233 -0.2313
C 0.8415 -1.4963 0.7963
O 1.8475 -2.3699 0.4512
C 2.2571 -1.9586 -0.7564
N 1.6344 -0.9284 -1.2244
H -1.5541 2.5163 -0.8190
H -1.8944 2.7503 0.9080
H -2.9291 1.7017 -0.0519
H -0.0151 0.9557 -1.2869
H 0.3509 -1.6306 1.7369
H 3.0527 -2.5111 -1.2220

Vibrational wavenumbers, cm⁻¹: 26, 91, 103, 163, 347, 358, 372, 485, 581, 629, 632, 699, 760, 794, 857, 933, 976, 1001, 1040, 1060, 1075, 1165, 1233, 1258, 1309, 1353, 1410, 1480, 1496, 1533, 1585, 1663, 1755, 3060, 3143, 3154, 3289, 3346, 3656
Zero-point energy: 71.3 kcal/mol
Entropy at 298.15 K (vibrations below 60 cm^-1 counted as 60): 377.4 J/(mol K)
Rotational constants (GHz): 5.152, 1.007, 0.846